Calculated enthalpies of homolysis (isolated molecules, 298.15 K, machine-learned potential, ±1.9 kJ/mol)

CCC1CCOC1=O

bond,radicals formed,enthalpy of homolysis (kJ/mol)
C-C,[CH2]C + O=C1[CH]CCO1,354
C-C,[CH3] + [CH2]C1CCOC1=O,378
C-H,CC[C]1CCOC1=O + [H],384
C-H,CCC1C[CH]OC1=O + [H],406
C-H,C[CH]C1CCOC1=O + [H],414
C-H,CCC1[CH]COC1=O + [H],415
C-H,[CH2]CC1CCOC1=O + [H],424

CC(=O)C1COCO1

bond,radicals formed,enthalpy of homolysis (kJ/mol)
C-C,C[C]=O + [CH]1COCO1,332
C-H,CC(=O)[C]1COCO1 + [H],346
C-C,[CH3] + O=[C]C1COCO1,361
C-H,CC(=O)C1CO[CH]O1 + [H],394
C-H,CC(=O)C1[CH]OCO1 + [H],398
C-H,[CH2]C(=O)C1COCO1 + [H],401

Fc1nnn[nH]1

bond,radicals formed,enthalpy of homolysis (kJ/mol)
N-H,FC1=NN=N[N]1 + [H],442
C-F,[F] + [c]1nnn[nH]1,539